# Heats of reaction, computed (gas phase, 298.15 K, machine-learned potential, ±0.6 kcal/mol)

| reaction | ΔH (kcal/mol) |
| --- | --- |
| CSCNC(=O)C(N)F + chlorine, ClCl = CSC(Cl)NC(=O)C(N)F + hydrogen chloride, Cl | -26.8 |
| CSCNC(=O)C(N)F + chlorine, ClCl = CSCNC(=O)C(N)(F)Cl + hydrogen chloride, Cl | -31.6 |